Calculated enthalpies of isomers (gas phase, 298.15 K)

C14H17N3O2 (±1.2 kJ/mol)

| isomer | relative enthalpy (kJ/mol) |
| --- | --- |
| CC(C)(C)c1c(CO)noc1/C=N/c1ccccn1 | 0 |
| CC(C)(C)c1c(CO)noc1/C=N\c1ccccn1 | 19 |

C12H22N2O (±1 kJ/mol)

| isomer | relative enthalpy (kJ/mol) |
| --- | --- |
| C1CC[C@H]2N[C@H]3CCNC[C@H]3C[C@@H]2OC1 | 0 |
| C1CC[C@H]2N[C@@H]3CCNC[C@H]3C[C@H]2OC1 | 13 |
| C1CC[C@H]2N[C@H]3CCNC[C@H]3C[C@H]2OC1 | 18 |
| C1CC[C@H]2N[C@@H]3CCNC[C@@H]3C[C@H]2OC1 | 23 |

C9H18N4O5 (±1.2 kJ/mol)

| isomer | relative enthalpy (kJ/mol) |
| --- | --- |
| CC(=O)N/C(CO[C@H]1CCOC[C@@]1(N)NO)=N/O | 0 |
| CC(=O)N/C(CO[C@H]1CCOC[C@@]1(N)NO)=N\O | 4 |
| CC(=O)N/C(CO[C@H]1CCOC[C@]1(N)NO)=N\O | 6 |
| CC(=O)N/C(CO[C@H]1CCOC[C@]1(N)NO)=N/O | 26 |

C12H21OP (±1 kJ/mol)

| isomer | relative enthalpy (kJ/mol) |
| --- | --- |
| C=C[C@H](CC(C)=O)C[C@H](C=C)P(C)C | 0 |
| C=C[C@H](CC(C)=O)C[C@@H](C=C)P(C)C | 1 |

C7H16N2 (±0.8 kJ/mol)

| isomer | relative enthalpy (kJ/mol) |
| --- | --- |
| CN(C)[C@H]1CCC[C@H]1N | 0 |
| CN(C)[C@H]1CCC[C@@H]1N | 4 |

C4H6O3S (±1.5 kJ/mol)

| isomer | relative enthalpy (kJ/mol) |
| --- | --- |
| CC(=S)OCC(=O)O | 0 |
| COC(=S)CC(=O)O | 6 |
| O=CCOC(=S)CO | 112 |

C17H25NOS (±4 kJ/mol)

| isomer | relative enthalpy (kJ/mol) |
| --- | --- |
| CN(C)c1ccc(O[C@H]2CC[C@H]3SCCC[C@@H]3C2)cc1 | 0 |
| c1cc(CS[C@H]2CC[C@@H]3CCCOC[C@@H]3CC2)ccn1 | 30 |
| ON[C@]1(Cc2ccccc2)CCC[C@@H]2CCSCC[C@@H]21 | 102 |

C7H5ClN2O3 (±1 kJ/mol)

| isomer | relative enthalpy (kJ/mol) |
| --- | --- |
| O=[N+]([O-])c1cccc(/C=N/O)c1Cl | 0 |
| O=[N+]([O-])c1cccc(/C=N\O)c1Cl | 10 |